## Effects of one substituent (computed, isolated molecules, 298.15 K, from a machine-learned potential, ±3 kJ/mol)

### Bond dissociation enthalpy

substituent: molecule, product, bond dissociation enthalpy (kJ/mol)
- carbamoyl: NC(=O)CC(=O)c1cccc(C(F)(F)F)c1, NC(=O)C[C]=O + FC(F)(F)c1c[c]ccc1, 414.3
- chloro: O=C(CCl)c1cccc(C(F)(F)F)c1, O=[C]CCl + FC(F)(F)c1c[c]ccc1, 406.3
- ethyl: CCCC(=O)c1cccc(C(F)(F)F)c1, CCC[C]=O + FC(F)(F)c1c[c]ccc1, 409.9
- bromo: O=C(CBr)c1cccc(C(F)(F)F)c1, O=[C]CBr + FC(F)(F)c1c[c]ccc1, 405.5
- nitro: O=C(C[N+](=O)[O-])c1cccc(C(F)(F)F)c1, O=[C]C[N+](=O)[O-] + FC(F)(F)c1c[c]ccc1, 412.1
- vinyl: C=CCC(=O)c1cccc(C(F)(F)F)c1, C=CC[C]=O + FC(F)(F)c1c[c]ccc1, 408.3
- formyl: O=CCC(=O)c1cccc(C(F)(F)F)c1, O=[C]CC=O + FC(F)(F)c1c[c]ccc1, 411.1
- acetamido: CC(=O)NCC(=O)c1cccc(C(F)(F)F)c1, CC(=O)NC[C]=O + FC(F)(F)c1c[c]ccc1, 420.1
- hydroxy: O=C(CO)c1cccc(C(F)(F)F)c1, O=[C]CO + FC(F)(F)c1c[c]ccc1, 419.9
- acetoxy: CC(=O)OCC(=O)c1cccc(C(F)(F)F)c1, CC(=O)OC[C]=O + FC(F)(F)c1c[c]ccc1, 411.1
- H: CC(=O)c1cccc(C(F)(F)F)c1, C[C]=O + FC(F)(F)c1c[c]ccc1, 409.5
- methylthio: CSCC(=O)c1cccc(C(F)(F)F)c1, CSC[C]=O + FC(F)(F)c1c[c]ccc1, 411.7
- dimethylamino: CN(C)CC(=O)c1cccc(C(F)(F)F)c1, CN(C)C[C]=O + FC(F)(F)c1c[c]ccc1, 403.9
- acetyl: CC(=O)CC(=O)c1cccc(C(F)(F)F)c1, CC(=O)C[C]=O + FC(F)(F)c1c[c]ccc1, 413.4
- methyl: CCC(=O)c1cccc(C(F)(F)F)c1, CC[C]=O + FC(F)(F)c1c[c]ccc1, 410.1
- cyano: N#CCC(=O)c1cccc(C(F)(F)F)c1, N#CC[C]=O + FC(F)(F)c1c[c]ccc1, 414.5
- hydroxymethyl: O=C(CCO)c1cccc(C(F)(F)F)c1, O=[C]CCO + FC(F)(F)c1c[c]ccc1, 414.2
- tert-butyl: CC(C)(C)CC(=O)c1cccc(C(F)(F)F)c1, CC(C)(C)C[C]=O + FC(F)(F)c1c[c]ccc1, 404.7
- mercapto: O=C(CS)c1cccc(C(F)(F)F)c1, O=[C]CS + FC(F)(F)c1c[c]ccc1, 409.1
- trifluoromethyl: O=C(CC(F)(F)F)c1cccc(C(F)(F)F)c1, O=[C]CC(F)(F)F + FC(F)(F)c1c[c]ccc1, 408.7
- methoxycarbonyl: COC(=O)CC(=O)c1cccc(C(F)(F)F)c1, COC(=O)C[C]=O + FC(F)(F)c1c[c]ccc1, 412.8
- amino: NCC(=O)c1cccc(C(F)(F)F)c1, NC[C]=O + FC(F)(F)c1c[c]ccc1, 407.4
- ethynyl: C#CCC(=O)c1cccc(C(F)(F)F)c1, C#CC[C]=O + FC(F)(F)c1c[c]ccc1, 413.2
- carboxy: O=C(O)CC(=O)c1cccc(C(F)(F)F)c1, O=[C]CC(=O)O + FC(F)(F)c1c[c]ccc1, 411.4
- methoxy: COCC(=O)c1cccc(C(F)(F)F)c1, COC[C]=O + FC(F)(F)c1c[c]ccc1, 406.1
- aminomethyl: NCCC(=O)c1cccc(C(F)(F)F)c1, NCC[C]=O + FC(F)(F)c1c[c]ccc1, 412.2
- cyclopropyl: O=C(CC1CC1)c1cccc(C(F)(F)F)c1, O=[C]CC1CC1 + FC(F)(F)c1c[c]ccc1, 409.3
- fluoro: O=C(CF)c1cccc(C(F)(F)F)c1, O=[C]CF + FC(F)(F)c1c[c]ccc1, 407.2
- isopropyl: CC(C)CC(=O)c1cccc(C(F)(F)F)c1, CC(C)C[C]=O + FC(F)(F)c1c[c]ccc1, 409.3
- methylsulfonyl: CS(=O)(=O)CC(=O)c1cccc(C(F)(F)F)c1, CS(=O)(=O)C[C]=O + FC(F)(F)c1c[c]ccc1, 420.0

substituent: molecule, product, bond dissociation enthalpy (kJ/mol)
- isopropyl: CC(=O)C(C)CCC(C)C, [CH2]C(CCC(C)C)C(C)=O + [H], 423.5
- benzyl: CC(=O)C(C)CCCc1ccccc1, [CH2]C(CCCc1ccccc1)C(C)=O + [H], 423.8
- bromo: CC(=O)C(C)CCBr, [CH2]C(CCBr)C(C)=O + [H], 424.1
- formyl: CC(=O)C(C)CCC=O, [CH2]C(CCC=O)C(C)=O + [H], 424.0
- cyano: CC(=O)C(C)CCC#N, [CH2]C(CCC#N)C(C)=O + [H], 424.2
- vinyl: C=CCCC(C)C(C)=O, [CH2]C(CCC=C)C(C)=O + [H], 423.6
- hydroxy: CC(=O)C(C)CCO, [CH2]C(CCO)C(C)=O + [H], 424.4
- methylthio: CSCCC(C)C(C)=O, [CH2]C(CCSC)C(C)=O + [H], 424.7
- phenyl: CC(=O)C(C)CCc1ccccc1, [CH2]C(CCc1ccccc1)C(C)=O + [H], 423.6
- cyclopropyl: CC(=O)C(C)CCC1CC1, [CH2]C(CCC1CC1)C(C)=O + [H], 423.6
- methoxycarbonyl: COC(=O)CCC(C)C(C)=O, [CH2]C(CCC(=O)OC)C(C)=O + [H], 426.1
- methylsulfonyl: CC(=O)C(C)CCS(C)(=O)=O, [CH2]C(CCS(C)(=O)=O)C(C)=O + [H], 424.2
- hydroxymethyl: CC(=O)C(C)CCCO, [CH2]C(CCCO)C(C)=O + [H], 429.8
- chloro: CC(=O)C(C)CCCl, [CH2]C(CCCl)C(C)=O + [H], 424.1
- methyl: CCCC(C)C(C)=O, [CH2]C(CCC)C(C)=O + [H], 423.6
- dimethylamino: CC(=O)C(C)CCN(C)C, [CH2]C(CCN(C)C)C(C)=O + [H], 425.3
- ethynyl: C#CCCC(C)C(C)=O, C#CCCC([CH2])C(C)=O + [H], 423.9
- trifluoromethyl: CC(=O)C(C)CCC(F)(F)F, [CH2]C(CCC(F)(F)F)C(C)=O + [H], 424.2
- ethyl: CCCCC(C)C(C)=O, [CH2]C(CCCC)C(C)=O + [H], 423.6
- carboxy: CC(=O)C(C)CCC(=O)O, [CH2]C(CCC(=O)O)C(C)=O + [H], 424.0
- fluoro: CC(=O)C(C)CCF, [CH2]C(CCF)C(C)=O + [H], 423.9
- H: CCC(C)C(C)=O, [CH2]C(CC)C(C)=O + [H], 423.5
- tert-butyl: CC(=O)C(C)CCC(C)(C)C, [CH2]C(CCC(C)(C)C)C(C)=O + [H], 423.7
- acetyl: CC(=O)CCC(C)C(C)=O, [CH2]C(CCC(C)=O)C(C)=O + [H], 424.2
- amino: CC(=O)C(C)CCN, [CH2]C(CCN)C(C)=O + [H], 424.4
- mercapto: CC(=O)C(C)CCS, [CH2]C(CCS)C(C)=O + [H], 423.5
- acetoxy: CC(=O)OCCC(C)C(C)=O, [CH2]C(CCOC(C)=O)C(C)=O + [H], 425.7
- acetamido: CC(=O)NCCC(C)C(C)=O, [CH2]C(CCNC(C)=O)C(C)=O + [H], 422.5
- nitro: CC(=O)C(C)CC[N+](=O)[O-], [CH2]C(CC[N+](=O)[O-])C(C)=O + [H], 424.8
- carbamoyl: CC(=O)C(C)CCC(N)=O, [CH2]C(CCC(N)=O)C(C)=O + [H], 426.8
- aminomethyl: CC(=O)C(C)CCCN, [CH2]C(CCCN)C(C)=O + [H], 424.4
- methoxy: COCCC(C)C(C)=O, [CH2]C(CCOC)C(C)=O + [H], 424.3

### Deprotonation enthalpy

substituent: molecule, product, deprotonation enthalpy (kJ/mol)
- tert-butyl: CC(C)(C)N(C(=O)O)c1ccc(F)cc1, CC(C)(C)N(C(=O)[O-])c1ccc(F)cc1, 1426.0
- ethyl: CCN(C(=O)O)c1ccc(F)cc1, CCN(C(=O)[O-])c1ccc(F)cc1, 1404.3
- chloro: O=C(O)N(Cl)c1ccc(F)cc1, O=C([O-])N(Cl)c1ccc(F)cc1, 1363.6
- 2-hydroxyethyl: O=C(O)N(CCO)c1ccc(F)cc1, O=C([O-])N(CCO)c1ccc(F)cc1, 1373.0
- H: O=C(O)Nc1ccc(F)cc1, O=C([O-])Nc1ccc(F)cc1, 1401.2
- cyclopropyl: O=C(O)N(c1ccc(F)cc1)C1CC1, O=C([O-])N(c1ccc(F)cc1)C1CC1, 1402.4
- trifluoromethyl: O=C(O)N(c1ccc(F)cc1)C(F)(F)F, O=C([O-])N(c1ccc(F)cc1)C(F)(F)F, 1359.7
- oxiranyl: O=C(O)N(c1ccc(F)cc1)C1CO1, O=C([O-])N(c1ccc(F)cc1)C1CO1, 1386.7